Dissociation curves of C[P@@H]P(C)C and dimethyl ether, COC, P···C, computed (gas phase, molecules kept rigid in the shapes that they have in contact, zero with the same shapes far apart, ±0.4 kJ/mol)

distance (Å): energy (kJ/mol)
- 3.57: -9.5
- 3.77: -15.4
- 3.97: -16.8
- 4.17: -15.9
- 4.37: -14.2
- 4.67: -11.2
- 4.97: -8.4
- 5.47: -5.1
- 5.97: -3.2
- 6.97: -1.3
- 7.97: -0.6
- 9.97: -0.2